Conformers (computed, gas phase, atoms numbered as in the SMILES, hydrogens last, ±0.1 kcal/mol)

C[C@@H](O)Cc1ccc(C#N)cc1:

{"conformer": "1", "shape": "C1-C2-O3-H17 -179°; C1-C2-C4-C5 -180°; C2-C4-C5-C6 95°", "relative_energy_kcal_per_mol": 0.00}
{"conformer": "2", "shape": "C1-C2-O3-H17 54°; C1-C2-C4-C5 -62°; C2-C4-C5-C6 95°", "relative_energy_kcal_per_mol": 0.72}
{"conformer": "3", "shape": "C1-C2-O3-H17 -62°; C1-C2-C4-C5 173°; C2-C4-C5-C6 79°", "relative_energy_kcal_per_mol": 0.83}
{"conformer": "4", "shape": "C1-C2-O3-H17 -49°; C1-C2-C4-C5 -53°; C2-C4-C5-C6 105°", "relative_energy_kcal_per_mol": 0.95}
{"conformer": "5", "shape": "C1-C2-O3-H17 -52°; C1-C2-C4-C5 66°; C2-C4-C5-C6 76°", "relative_energy_kcal_per_mol": 0.95}

C=CO[C@@H](C#CC)/C=C\N(C)C:

{"conformer": "1", "shape": "C1-C2-O3-C4 -2°; C2-O3-C4-C5 73°; O3-C4-C8-C9 84°; C8-C9-N10-C11 153°", "relative_energy_kcal_per_mol": 0.00}
{"conformer": "2", "shape": "C1-C2-O3-C4 -2°; C2-O3-C4-C5 73°; O3-C4-C8-C9 101°; C8-C9-N10-C11 166°", "relative_energy_kcal_per_mol": 0.64}
{"conformer": "3", "shape": "C1-C2-O3-C4 -3°; C2-O3-C4-C5 73°; O3-C4-C8-C9 134°; C8-C9-N10-C11 -162°", "relative_energy_kcal_per_mol": 0.81}
{"conformer": "4", "shape": "C1-C2-O3-C4 -3°; C2-O3-C4-C5 74°; O3-C4-C8-C9 145°; C8-C9-N10-C11 -149°", "relative_energy_kcal_per_mol": 0.84}
{"conformer": "5", "shape": "C1-C2-O3-C4 -174°; C2-O3-C4-C5 -64°; O3-C4-C8-C9 73°; C8-C9-N10-C11 157°", "relative_energy_kcal_per_mol": 1.15}

C=CC[N@@]1C[C@@H]1C(=O)OC:

{"conformer": "1", "shape": "C1-C2-C3-N4 -4°; C2-C3-N4-C5 -155°; C5-C6-C7-O8 -31°; C6-C7-O9-C10 -179°", "relative_energy_kcal_per_mol": 0.00}
{"conformer": "2", "shape": "C1-C2-C3-N4 124°; C2-C3-N4-C5 -153°; C5-C6-C7-O8 -25°; C6-C7-O9-C10 -179°", "relative_energy_kcal_per_mol": 0.10}
{"conformer": "3", "shape": "C1-C2-C3-N4 -124°; C2-C3-N4-C5 88°; C5-C6-C7-O8 -22°; C6-C7-O9-C10 -180°", "relative_energy_kcal_per_mol": 0.26}
{"conformer": "4", "shape": "C1-C2-C3-N4 -3°; C2-C3-N4-C5 -154°; C5-C6-C7-O8 146°; C6-C7-O9-C10 -179°", "relative_energy_kcal_per_mol": 0.31}
{"conformer": "5", "shape": "C1-C2-C3-N4 125°; C2-C3-N4-C5 88°; C5-C6-C7-O8 154°; C6-C7-O9-C10 -178°", "relative_energy_kcal_per_mol": 1.30}